Bond lengths and angles, computed (isolated molecules, atoms numbered as in the SMILES, hydrogens last)

**CCO[C@H]1C[C@@H](F)Cc2c(/C=N/c3ncncc3NC)cncc21**

bond: length (Å)
C1-C2: 1.509
C2-O3: 1.418
O3-C4: 1.413
C4-C5: 1.523
C5-C6: 1.507
C6-F7: 1.393
C6-C8: 1.510
C8-C9: 1.506
C9:C10: 1.411
C10-C11: 1.460
C11=N12: 1.281
N12-C13: 1.407
C13:N14: 1.326
N14:C15: 1.332
C15:N16: 1.330
N16:C17: 1.335
C17:C18: 1.397
C18-N19: 1.371
N19-C20: 1.446
C10:C21: 1.396
C21:N22: 1.332
N22:C23: 1.331
C23:C24: 1.398
C24-C4: 1.513
C24:C9: 1.394
C18:C13: 1.409

angle: value (degrees)
C1-C2-O3: 107.9
C2-O3-C4: 113.7
O3-C4-C5: 112.7
O3-C4-C24: 107.3
C5-C4-C24: 111.4
C4-C5-C6: 108.3
C5-C6-F7: 109.8
C5-C6-C8: 111.5
F7-C6-C8: 108.2
C6-C8-C9: 112.2
C8-C9-C10: 121.9
C8-C9-C24: 121.1
C10-C9-C24: 117.0
C9-C10-C11: 125.9

**CCO[C@H]1C[C@@H](F)Cc2c(/C=N\c3ncncc3NC)cncc21**

bond: length (Å)
C1-C2: 1.509
C2-O3: 1.420
O3-C4: 1.421
C4-C5: 1.525
C5-C6: 1.531
C6-F7: 1.392
C6-C8: 1.522
C8-C9: 1.501
C9:C10: 1.395
C10-C11: 1.478
C11=N12: 1.277
N12-C13: 1.404
C13:N14: 1.324
N14:C15: 1.337
C15:N16: 1.326
N16:C17: 1.339
C17:C18: 1.392
C18-N19: 1.375
N19-C20: 1.447
C10:C21: 1.399
C21:N22: 1.330
N22:C23: 1.337
C23:C24: 1.387
C24-C4: 1.506
C24:C9: 1.396
C18:C13: 1.409

angle: value (degrees)
C1-C2-O3: 107.8
C2-O3-C4: 114.0
O3-C4-C5: 106.1
O3-C4-C24: 111.0
C5-C4-C24: 110.6
C4-C5-C6: 113.4
C5-C6-F7: 109.1
C5-C6-C8: 113.9
F7-C6-C8: 108.3
C6-C8-C9: 108.1
C8-C9-C10: 125.6
C8-C9-C24: 116.9
C10-C9-C24: 117.5
C9-C10-C11: 124.3

**CCO[C@H]1C[C@@H](F)NCC[C@H]2CCNC[C@H]21**

bond: length (Å)
C1-C2: 1.510
C2-O3: 1.417
O3-C4: 1.425
C4-C5: 1.537
C5-C6: 1.515
C6-F7: 1.425
C6-N8: 1.407
N8-C9: 1.462
C9-C10: 1.530
C10-C11: 1.529
C11-C12: 1.533
C12-C13: 1.523
C13-N14: 1.458
N14-C15: 1.456
C15-C16: 1.540
C16-C4: 1.529
C16-C11: 1.547

angle: value (degrees)
C1-C2-O3: 107.9
C2-O3-C4: 114.4
O3-C4-C5: 109.6
O3-C4-C16: 108.7
C5-C4-C16: 117.8
C4-C5-C6: 117.5
C5-C6-F7: 104.9
C5-C6-N8: 115.8
F7-C6-N8: 111.5
C6-N8-C9: 120.0
N8-C9-C10: 115.4
C9-C10-C11: 118.1
C10-C11-C12: 107.9
C10-C11-C16: 116.5

**CCO[C@H]1C[C@](N)(CO)[C@@H](B(O)O)N1**

bond: length (Å)
C1-C2: 1.509
C2-O3: 1.425
O3-C4: 1.424
C4-C5: 1.536
C5-C6: 1.533
C6-N7: 1.458
C6-C8: 1.524
C8-O9: 1.418
C6-C10: 1.548
C10-B11: 1.595
B11-O12: 1.365
B11-O13: 1.357
C10-N14: 1.477
N14-C4: 1.450

angle: value (degrees)
C1-C2-O3: 108.0
C2-O3-C4: 112.7
O3-C4-C5: 106.9
O3-C4-N14: 111.2
C5-C4-N14: 107.5
C4-C5-C6: 105.8
C5-C6-N7: 111.1
C5-C6-C8: 109.1
C5-C6-C10: 102.2
N7-C6-C8: 112.8
N7-C6-C10: 110.3
C8-C6-C10: 110.8
C6-C8-O9: 108.5
C6-C10-B11: 110.8